Bond strengths of CC(=O)OCOC(=O)C(O)Cc1ccccc1 (calculated, isolated molecules, 298.15 K, ±0.6 kcal/mol):

bond: radicals formed, bond dissociation enthalpy (kcal/mol)
C-H: CC(=O)OCOC(=O)C(O)Cc1[c]cccc1 + [H], 113.2
C-H: CC(=O)OCOC(=O)C(O)Cc1cc[c]cc1 + [H], 112.7
C-H: CC(=O)OCOC(=O)C(O)Cc1c[c]ccc1 + [H], 112.2
O-H: CC(=O)OCOC(=O)C([O])Cc1ccccc1 + [H], 109.2
C-C: [CH2]C(O)C(=O)OCOC(C)=O + [c]1ccccc1, 104.2
C-H: CC(=O)O[CH]OC(=O)C(O)Cc1ccccc1 + [H], 100.7
C-H: [CH2]C(=O)OCOC(=O)C(O)Cc1ccccc1 + [H], 98.3
C-O: CC(=O)OC[O] + O=[C]C(O)Cc1ccccc1, 97.9
C-O: C[C]=O + [O]COC(=O)C(O)Cc1ccccc1, 96.2
C-C: [CH3] + O=[C]OCOC(=O)C(O)Cc1ccccc1, 95.7
C-O: [CH2]OC(C)=O + [O]C(=O)C(O)Cc1ccccc1, 91.6
C-C: CC(=O)OCO[C]=O + O[CH]Cc1ccccc1, 90.3
C-O: CC(=O)OCOC(=O)[CH]Cc1ccccc1 + [OH], 89.8
C-O: CC([O])=O + [CH2]OC(=O)C(O)Cc1ccccc1, 89.5
C-H: CC(=O)OCOC(=O)C(O)[CH]c1ccccc1 + [H], 88.4
C-H: CC(=O)OCOC(=O)[C](O)Cc1ccccc1 + [H], 82.5
C-C: CC(=O)OCOC(=O)[CH]O + [CH2]c1ccccc1, 64.9